# Calculated bonds broken and formed (isolated molecules, 298.15 K, bond dissociation enthalpies in kJ/mol, machine-learned potential, ±2 kJ/mol)

C=CC(N)OCC=C[Si](C)(C)C + CCl → CN + C=CC(Cl)OCC=C[Si](C)(C)C: ΔH 15 kJ/mol
  broken: N-C in C=CC(N)OCC=C[Si](C)(C)C 307, C-Cl in CCl 350
  formed: N-C in CN 352, C-Cl in C=CC(Cl)OCC=C[Si](C)(C)C 290